A distorted molecule: computed forces (eV/Å, ±0.009) and positions (Å); atoms in the order of the SMILES, hydrogens last

CS[C@@H]1COOO1

Energy above the relaxed shape: 0.08 eV

C1: force (-0.31, -0.13, 0.25); at (0.94, -0.63, -1.56)
S2: force (-0.24, 0.00, 0.26); at (-0.64, 0.21, -1.66)
C3: force (-0.57, 0.22, 0.36); at (-1.04, 0.28, 0.08)
C4: force (-1.38, 0.05, 0.07); at (0.02, 0.90, 1.05)
O5: force (1.49, -0.30, 0.25); at (0.43, -0.19, 1.81)
O6: force (-0.81, -0.12, 0.22); at (-0.73, -0.95, 1.96)
O7: force (0.07, 0.56, -0.59); at (-1.21, -1.07, 0.61)
H8: force (0.17, -0.15, -0.54); at (1.23, -0.85, -2.57)
H9: force (0.35, 0.15, 0.23); at (1.69, 0.02, -1.13)
H10: force (0.07, 0.01, 0.03); at (0.83, -1.55, -1.00)
H11: force (0.56, -0.50, -0.05); at (-1.99, 0.86, 0.15)
H12: force (0.51, 0.21, -0.23); at (0.87, 1.30, 0.54)
H13: force (0.09, -0.01, -0.26); at (-0.46, 1.64, 1.70)